## Computed enthalpies of homolysis of Cc1ccc(C=O)[nH]1 (isolated molecules, 298.15 K, some bonds left out, ±0.5 kcal/mol)

bond: radicals formed; enthalpy of homolysis (kcal/mol)
C-H: Cc1c[c]c(C=O)[nH]1 + [H]; 119.6
C-H: Cc1[c]cc(C=O)[nH]1 + [H]; 119.6
C-C: Cc1cc[c][nH]1 + [CH]=O; 111.7
C-C: [CH3] + O=Cc1cc[c][nH]1; 111.6
C-H: Cc1ccc([C]=O)[nH]1 + [H]; 92.1
C-H: [CH2]c1ccc(C=O)[nH]1 + [H]; 86.6